Proton affinities of C=CCCC(CO)c1ccc(N)cc1, computed (gas phase, 298.15 K, ±0.6 kcal/mol)

| ion formed | atom | proton affinity (kcal/mol) |
| --- | --- | --- |
| C=CCCC(CO)c1ccc([NH3+])cc1 | N | 213.6 |
| C=CCCC(C[OH2+])c1ccc(N)cc1 | O | 201.7 |